## Computed reaction thermochemistry (gas phase, 298.15 K, ±2 to 5 kJ/mol)

reaction	heat of reaction (kJ/mol)	ΔG (kJ/mol)
O=[N+]([O-])C1CC(C(F)(F)F)CO1 + chlorine (ClCl) → O=[N+]([O-])C1CC(Cl)(C(F)(F)F)CO1 + hydrogen chloride (Cl)	-99.4	-94.6
O=[N+]([O-])C1CC(C(F)(F)F)CO1 + chlorine (ClCl) → O=[N+]([O-])C1(Cl)CC(C(F)(F)F)CO1 + hydrogen chloride (Cl)	-102.3	-99.2
CC(=O)NCC#CCC(=O)O + hydrogen ([H][H]) → CC(=O)NCC=CCC(=O)O	-182.7	-140.5
CC(=O)NCC#CCC(=O)O + methylamine (CN) → CNC(=O)CC#CCNC(C)=O + water (O)	-50.1	-46.2
NC(=O)CC1CCC1 + hydrogen ([H][H]) → CCCCCC(N)=O	-143.2	-113.9
NC(=O)CC1CCC1 + methane (C) → acetamide (CC(N)=O) + methylcyclobutane (CC1CCC1)	11.9	0.2
C(#Cc1cnncn1)c1ccccc1 + methane (C) → C#Cc1cnncn1 + toluene (Cc1ccccc1)	41.2	30.4
C(#Cc1cnncn1)c1ccccc1 + hydrogen ([H][H]) → C(=Cc1cnncn1)c1ccccc1	-184.8	-146.3
COc1c[nH]c(C=Cc2ccccc2)c1 + hydrogen ([H][H]) → COc1c[nH]c(CCc2ccccc2)c1	-99.0	-60.8
COc1c[nH]c(C=Cc2ccccc2)c1 + 1,3-butadiene (C=CC=C) → COc1c[nH]c(C2CC=CCC2c2ccccc2)c1	-144.0	-80.2
C[Si](C)(C)CCOc1scc(Oc2cccnc2)c1F + chlorine (ClCl) → C[Si](C)(C)CCOc1scc(Oc2cccnc2Cl)c1F + hydrogen chloride (Cl)	-126.2	-122.0
C[Si](C)(C)CCOc1scc(Oc2cccnc2)c1F + chlorine (ClCl) → C[Si](C)(C)CCOc1sc(Cl)c(Oc2cccnc2)c1F + hydrogen chloride (Cl)	-101.6	-98.8